**Proton affinities, calculated (gas phase, 298.15 K, ±2 kJ/mol)**

CC(C)C1CCNCS1:

ion formed	atom	proton affinity (kJ/mol)
CC(C)C1CC[NH2+]CS1	N	945.8
CC(C)C1CCNC[SH+]1	S	888.2

C=CCN1C=CNC=C1:

ion formed	atom	proton affinity (kJ/mol)
C=CC[NH+]1C=CNC=C1	N	960.1
C=CCN1C=C[NH2+]C=C1	N	934.7